Reaction enthalpies from bond strengths, computed (isolated molecules, 298.15 K, bond dissociation enthalpies in kJ/mol, from a machine-learned potential, ±3 kJ/mol):

C=C(C(C)=O)c1cocc1OCC(Cn1cnnn1)OC(F)(F)F + chloromethane, CCl → methane, C + C=C(C(C)=O)c1cocc1OC(Cl)C(Cn1cnnn1)OC(F)(F)F; broken H-C in C=C(C(C)=O)c1cocc1OCC(Cn1cnnn1)OC(F)(F)F 406, C-Cl in chloromethane, CCl 350; formed H-C in methane, C 438, C-Cl in C=C(C(C)=O)c1cocc1OC(Cl)C(Cn1cnnn1)OC(F)(F)F 336; ΔH 756 - 774 = -18 kJ/mol